# Vibrations of Nc1ccc(/C=C\C(=O)Cc2cccs2)cc1, C14H13NOS (computed, gas phase, harmonic)

Vibrational wavenumbers, cm⁻¹: 20, 34, 40, 66, 78, 128, 154, 194, 218, 278, 297, 308, 331, 367, 408, 422, 457, 483, 504, 521, 567, 589, 600, 638, 648, 681, 700, 709, 731, 763, 769, 792, 832, 833, 844, 860, 871, 895, 910, 954, 962, 979, 991, 1031, 1064, 1090, 1095, 1123, 1148, 1184, 1201, 1212, 1223, 1247, 1270, 1315, 1336, 1348, 1359, 1406, 1427, 1460, 1469, 1480, 1556, 1574, 1620, 1655, 1660, 1672, 1732, 3015, 3119, 3144, 3169, 3174, 3179, 3185, 3189, 3201, 3220, 3250, 3572, 3677
Zero-point energy: 619 kJ/mol
Entropy at 298.15 K (vibrations below 60 cm^-1 counted as 60): 521.6 J/(mol K)
Rotational constants (GHz): 0.613, 0.330, 0.229